Computed positions (Å), relaxed molecules. Atoms in the order of the SMILES, hydrogens last

C=C(C)c1ccc(C#CC)o1

atom x y z
C1 -2.764 -0.485 -1.054
C2 -1.928 -1.396 -0.539
C3 -2.291 -2.846 -0.411
C4 -0.605 -1.032 -0.064
C5 0.399 -1.772 0.492
C6 1.467 -0.869 0.764
C7 1.041 0.359 0.356
C8 1.649 1.634 0.371
C9 2.171 2.724 0.388
C10 2.793 4.042 0.407
O11 -0.224 0.273 -0.153
H12 -3.745 -0.775 -1.400
H13 -2.480 0.553 -1.135
H14 -3.299 -3.019 -0.780
H15 -1.602 -3.472 -0.982
H16 -2.242 -3.171 0.628
H17 0.375 -2.829 0.682
H18 2.424 -1.086 1.203
H19 2.691 4.504 1.387
H20 3.852 3.970 0.171
H21 2.323 4.692 -0.328

Bonds of each atom but hydrogen, with their lengths:
C1: C2 1.339, H12 1.080, H13 1.079
C2: C1 1.339, C3 1.500, C4 1.452
C3: C2 1.500, H14 1.087, H15 1.092, H16 1.090
C4: C2 1.452, C5 1.366, O11 1.362
C5: C4 1.366, C6 1.425, H17 1.074
C6: C5 1.425, C7 1.362, H18 1.075
C7: C6 1.362, C8 1.413, O11 1.366
C8: C7 1.413, C9 1.209
C9: C8 1.209, C10 1.458
C10: C9 1.458, H19 1.088, H20 1.087, H21 1.088
O11: C4 1.362, C7 1.366

Angles: C1–C2–C3 123°, C1–C2–C4 122°, C3–C2–C4 116°, C2–C4–C5 132°, C2–C4–O11 118°, C5–C4–O11 110°, C4–C5–C6 107°, C5–C6–C7 106°, C6–C7–C8 133°, C6–C7–O11 110°, C8–C7–O11 117°, C7–C8–C9 180°, C8–C9–C10 180°, C4–O11–C7 107°

N[C@H]1NC(=O)[C@@H]1Oc1ccccc1

atom x y z
N1 0.126 0.245 -2.772
C2 -0.447 -0.785 -1.959
N3 -0.383 -2.173 -2.450
C4 0.259 -2.684 -1.351
O5 0.547 -3.795 -1.009
C6 0.417 -1.270 -0.758
O7 -0.130 -1.191 0.521
C8 -0.048 0.017 1.163
C9 -0.357 -0.001 2.521
C10 -0.311 1.177 3.249
C11 0.043 2.376 2.632
C12 0.344 2.380 1.277
C13 0.299 1.204 0.528
H14 -0.500 0.536 -3.508
H15 0.990 -0.064 -3.196
H16 -1.445 -0.486 -1.645
H17 -0.876 -2.648 -3.190
H18 1.438 -0.879 -0.792
H19 -0.622 -0.942 2.982
H20 -0.549 1.160 4.303
H21 0.081 3.291 3.201
H22 0.615 3.304 0.785
H23 0.508 1.231 -0.532

Bonds of each atom but hydrogen, with their lengths:
N1: C2 1.432, H14 1.009, H15 1.011
C2: N1 1.432, N3 1.474, C6 1.557, H16 1.088
N3: C2 1.474, C4 1.372, H17 1.008
C4: N3 1.372, O5 1.198, C6 1.541
O5: C4 1.198
C6: C2 1.557, C4 1.541, O7 1.393, H18 1.094
O7: C6 1.393, C8 1.370
C8: O7 1.370, C9 1.393, C13 1.390
C9: C8 1.393, C10 1.386, H19 1.081
C10: C9 1.386, C11 1.394, H20 1.081
C11: C10 1.394, C12 1.388, H21 1.078
C12: C11 1.388, C13 1.395, H22 1.081
C13: C8 1.390, C12 1.395, H23 1.081

Angles: N1–C2–N3 118°, N1–C2–C6 116°, N3–C2–C6 87°, C2–N3–C4 96°, N3–C4–O5 133°, N3–C4–C6 91°, O5–C4–C6 136°, C2–C6–C4 86°, C2–C6–O7 118°, C4–C6–O7 111°, C6–O7–C8 117°, O7–C8–C9 116°, O7–C8–C13 124°, C9–C8–C13 121°, C8–C9–C10 120°, C9–C10–C11 120°, C10–C11–C12 119°, C11–C12–C13 121°, C8–C13–C12 119°

C=CC(=C)/C=C/F

atom x y z
C1 -2.121 -0.679 0.268
C2 -1.247 -0.446 -0.717
C3 0.163 -0.097 -0.524
C4 0.928 0.226 -1.581
C5 0.708 -0.123 0.842
C6 1.465 0.859 1.315
F7 1.981 0.811 2.551
H8 -1.837 -0.612 1.309
H9 -3.146 -0.934 0.049
H10 -1.576 -0.511 -1.747
H11 0.504 0.266 -2.575
H12 1.981 0.436 -1.470
H13 0.473 -0.958 1.490
H14 1.724 1.765 0.787

Bonds of each atom but hydrogen, with their lengths:
C1: C2 1.337, H8 1.081, H9 1.079
C2: C1 1.337, C3 1.465, H10 1.083
C3: C2 1.465, C4 1.344, C5 1.471
C4: C3 1.344, H11 1.081, H12 1.079
C5: C3 1.471, C6 1.327, H13 1.083
C6: C5 1.327, F7 1.340, H14 1.080
F7: C6 1.340

Angles: C1–C2–C3 125°, C2–C3–C4 120°, C2–C3–C5 118°, C4–C3–C5 122°, C3–C5–C6 122°, C5–C6–F7 121°

CCN(C(=O)O)c1cccs1

atom x y z
C1 0.810 1.823 -1.242
C2 -0.541 1.326 -0.758
N3 -0.579 -0.126 -0.585
C4 -0.973 -0.949 -1.593
O5 -1.036 -2.156 -1.529
O6 -1.300 -0.262 -2.713
C7 -0.113 -0.663 0.626
C8 0.429 0.061 1.658
C9 0.779 -0.757 2.766
C10 0.501 -2.072 2.551
S11 -0.183 -2.350 1.002
H12 1.606 1.526 -0.562
H13 0.804 2.910 -1.312
H14 1.028 1.418 -2.228
H15 -1.320 1.592 -1.464
H16 -0.807 1.767 0.201
H17 -1.578 -0.938 -3.340
H18 0.585 1.127 1.634
H19 1.219 -0.375 3.674
H20 0.669 -2.906 3.211

Bonds of each atom but hydrogen, with their lengths:
C1: C2 1.519, H12 1.088, H13 1.089, H14 1.088
C2: C1 1.519, N3 1.463, H15 1.084, H16 1.089
N3: C2 1.463, C4 1.360, C7 1.404
C4: N3 1.360, O5 1.210, O6 1.354
O5: C4 1.210
O6: C4 1.354, H17 0.963
C7: N3 1.404, C8 1.372, S11 1.730
C8: C7 1.372, C9 1.421, H18 1.078
C9: C8 1.421, C10 1.361, H19 1.079
C10: C9 1.361, S11 1.716, H20 1.077
S11: C7 1.730, C10 1.716

Angles: C1–C2–N3 113°, C2–N3–C4 121°, C2–N3–C7 118°, C4–N3–C7 120°, N3–C4–O5 125°, N3–C4–O6 112°, O5–C4–O6 122°, N3–C7–C8 125°, N3–C7–S11 123°, C8–C7–S11 112°, C7–C8–C9 112°, C8–C9–C10 112°, C9–C10–S11 112°, C7–S11–C10 91°

NC[C@H](O)/C=C/C(=O)c1ccccc1

atom x y z
N1 3.558 0.540 -1.585
C2 2.784 1.063 -2.708
C3 1.455 1.590 -2.162
O4 1.703 2.497 -1.114
C5 0.577 0.446 -1.750
C6 0.108 0.260 -0.515
C7 -0.730 -0.927 -0.203
O8 -0.776 -1.884 -0.957
C9 -1.515 -0.931 1.067
C10 -1.759 0.233 1.799
C11 -2.525 0.182 2.959
C12 -3.037 -1.032 3.402
C13 -2.793 -2.197 2.677
C14 -2.043 -2.145 1.512
H15 4.530 0.425 -1.833
H16 3.209 -0.364 -1.294
H17 2.596 0.333 -3.502
H18 3.332 1.901 -3.136
H19 0.950 2.142 -2.959
H20 2.482 2.143 -0.665
H21 0.323 -0.280 -2.516
H22 0.331 0.982 0.256
H23 -1.375 1.184 1.459
H24 -2.721 1.088 3.513
H25 -3.626 -1.072 4.307
H26 -3.190 -3.140 3.021
H27 -1.851 -3.034 0.929

Bonds of each atom but hydrogen, with their lengths:
N1: C2 1.461, H15 1.010, H16 1.012
C2: N1 1.461, C3 1.530, H17 1.095, H18 1.089
C3: C2 1.530, O4 1.408, C5 1.500, H19 1.093
O4: C3 1.408, H20 0.966
C5: C3 1.500, C6 1.334, H21 1.086
C6: C5 1.334, C7 1.486, H22 1.080
C7: C6 1.486, O8 1.219, C9 1.493
O8: C7 1.219
C9: C7 1.493, C10 1.397, C14 1.397
C10: C9 1.397, C11 1.391, H23 1.080
C11: C10 1.391, C12 1.390, H24 1.080
C12: C11 1.390, C13 1.394, H25 1.081
C13: C12 1.394, C14 1.387, H26 1.079
C14: C9 1.397, C13 1.387, H27 1.080

Angles: N1–C2–C3 108°, C2–C3–O4 110°, C2–C3–C5 110°, O4–C3–C5 113°, C3–C5–C6 125°, C5–C6–C7 120°, C6–C7–O8 121°, C6–C7–C9 119°, O8–C7–C9 120°, C7–C9–C10 122°, C7–C9–C14 118°, C10–C9–C14 119°, C9–C10–C11 120°, C10–C11–C12 120°, C11–C12–C13 120°, C12–C13–C14 120°, C9–C14–C13 120°

C=C[SiH2]OCCl

atom x y z
C1 -0.586 -1.765 1.470
C2 -1.006 -0.495 1.508
Si3 -0.538 0.753 0.234
O4 0.386 -0.063 -0.872
C5 1.310 0.554 -1.685
Cl6 0.534 1.652 -2.884
H7 0.064 -2.117 0.680
H8 -0.882 -2.487 2.220
H9 -1.663 -0.197 2.320
H10 -1.735 1.331 -0.399
H11 0.279 1.851 0.795
H12 1.836 -0.196 -2.263
H13 2.001 1.181 -1.126

Bonds of each atom but hydrogen, with their lengths:
C1: C2 1.338, H7 1.082, H8 1.082
C2: C1 1.338, Si3 1.844, H9 1.086
Si3: C2 1.844, O4 1.656, H10 1.472, H11 1.479
O4: Si3 1.656, C5 1.377
C5: O4 1.377, Cl6 1.801, H12 1.083, H13 1.088
Cl6: C5 1.801

Angles: C1–C2–Si3 123°, C2–Si3–O4 106°, Si3–O4–C5 123°, O4–C5–Cl6 112°